Distorted molecules: computed positions (Å) and forces (eV/Å, ±0.009); atoms in the order of the SMILES, hydrogens last

CN(C)[C@@H]1O[C@@H]1C(=O)O

Energy above the relaxed shape: 0.269 eV

18
positions, forces
C -0.472 1.483 -0.723 -0.026 0.087 -0.023
N 0.188 0.600 0.234 -1.095 -0.537 0.429
C 0.528 1.303 1.469 0.021 0.048 0.014
C -0.728 -0.505 0.559 5.610 -1.768 -2.596
O 0.015 -1.614 1.109 -0.903 0.522 -0.220
C -0.489 -1.777 -0.229 -0.530 0.753 0.869
C 0.529 -1.951 -1.328 -0.015 0.279 -0.097
O 0.374 -2.796 -2.168 -0.009 -0.020 0.068
O 1.575 -1.131 -1.307 0.004 -0.031 0.007
H 0.189 2.315 -0.952 0.010 0.034 -0.018
H -1.414 1.883 -0.329 0.023 0.031 -0.032
H -0.678 0.937 -1.642 0.008 0.009 0.023
H 1.207 2.118 1.237 0.027 0.031 0.007
H -0.363 1.713 1.960 0.020 0.032 0.003
H 1.022 0.612 2.148 -0.011 -0.002 -0.016
H -1.623 -0.296 0.962 -3.135 0.698 1.533
H -1.327 -2.454 -0.319 0.073 -0.136 0.010
H 1.388 -0.423 -0.645 -0.074 -0.029 0.038

C=C[C@@H](S)N/C=C\OC(C)=O

Energy above the relaxed shape: 0.274 eV

22
positions, forces
C 3.505 -1.956 -0.198 -0.111 2.177 0.817
C 3.086 -0.652 -0.068 -1.910 -4.918 -4.149
C 1.971 -0.097 -0.967 0.642 0.290 0.764
S 1.283 -1.339 -2.141 0.180 -0.058 0.156
N 0.983 0.508 -0.107 -0.103 0.036 -0.048
C 0.082 1.386 -0.701 -0.040 0.006 0.003
C -1.203 1.505 -0.369 0.003 0.018 -0.022
O -1.711 0.651 0.597 0.000 -0.017 0.015
C -3.024 0.793 0.918 0.016 -0.039 0.024
C -3.425 -0.232 1.933 0.013 0.021 -0.014
O -3.739 1.623 0.430 -0.026 0.029 -0.016
H 3.111 -2.673 -0.904 -0.113 0.213 -0.024
H 4.293 -2.291 0.459 0.059 -0.165 -0.007
H 3.466 -0.019 0.602 1.439 2.347 2.510
H 2.402 0.704 -1.570 -0.059 0.015 -0.042
H 0.367 -0.499 -2.637 0.017 0.034 0.037
H 0.529 -0.171 0.489 0.005 0.013 -0.010
H 0.491 2.050 -1.449 0.000 0.003 -0.003
H -1.881 2.237 -0.772 -0.005 0.005 0.000
H -3.435 -1.213 1.460 0.002 -0.014 -0.004
H -2.704 -0.261 2.746 0.001 0.004 0.005
H -4.415 0.002 2.306 -0.011 0.000 0.005

O=C([SiH3])Cc1ccc(Cl)cc1

Energy above the relaxed shape: 4.623 eV

20
positions, forces
O -2.719 0.842 1.615 -10.700 5.401 19.875
C -2.269 0.613 0.707 11.759 -5.381 -19.743
Si -1.799 1.926 -0.720 -0.079 -0.284 -0.542
C -1.543 -0.855 0.570 0.752 2.823 -6.444
C -0.111 -0.780 0.293 3.087 1.476 0.980
C 0.808 -0.269 1.408 -5.072 -3.471 -6.953
C 2.083 -0.379 1.150 5.406 3.411 2.572
C 2.579 -0.367 -0.102 1.023 -2.722 -3.665
Cl 4.426 -0.262 -0.322 -2.300 -0.051 0.118
C 1.758 -0.902 -1.249 4.667 2.789 3.726
C 0.467 -1.042 -1.064 -4.456 0.162 3.000
H -1.652 1.136 -2.015 -0.197 0.513 0.582
H -0.447 2.588 -0.474 -0.878 -0.234 0.024
H -2.995 2.857 -0.736 0.727 -0.211 -0.126
H -1.928 -1.402 -0.284 -0.700 0.061 -0.268
H -1.907 -1.269 1.351 -1.511 -3.084 5.652
H 0.423 -0.273 2.313 -1.744 0.523 4.205
H 2.758 0.031 1.984 -0.567 -1.159 -1.230
H 2.320 -0.959 -2.106 0.632 -0.487 -2.181
H -0.203 -1.319 -1.883 0.153 -0.078 0.418

CC(=O)C/C=C(\C)P(C)C

Energy above the relaxed shape: 0.370 eV

25
positions, forces
C 0.918 -1.851 -2.887 -0.014 0.016 0.008
C -0.340 -1.893 -2.060 -0.010 -0.037 0.014
O -0.710 -2.902 -1.501 0.011 0.032 -0.005
C -1.118 -0.593 -1.940 0.009 -0.002 0.035
C -0.345 0.406 -1.114 -0.014 -0.018 0.009
C -0.249 0.393 0.225 0.087 0.102 0.049
C -0.902 -0.645 1.091 3.785 3.579 3.213
P 0.751 1.741 0.958 0.004 -0.005 -0.012
C 1.695 0.820 2.240 -0.019 0.003 0.001
C -0.496 2.532 2.056 0.001 0.005 -0.006
H 1.447 -2.795 -2.810 0.004 -0.010 -0.001
H 1.557 -1.033 -2.555 0.007 0.003 0.002
H 0.659 -1.657 -3.929 -0.002 -0.004 -0.008
H -2.082 -0.824 -1.494 0.000 -0.013 0.008
H -1.283 -0.185 -2.938 -0.008 0.005 -0.016
H 0.194 1.177 -1.654 0.002 0.005 -0.001
H -1.462 -0.183 1.906 0.071 0.043 0.038
H -1.495 -1.211 0.596 -3.991 -3.771 -3.386
H -0.149 -1.290 1.544 0.062 0.072 0.060
H 2.391 0.134 1.761 0.009 -0.009 -0.005
H 2.275 1.536 2.822 0.008 0.009 0.003
H 1.051 0.261 2.919 -0.004 -0.003 -0.004
H 0.004 3.294 2.653 0.007 0.008 0.002
H -0.977 1.825 2.732 -0.006 -0.009 0.002
H -1.256 3.023 1.450 -0.001 -0.003 -0.001

COC(=O)/C=C/C=C/Cc1ccccc1

Energy above the relaxed shape: 0.598 eV

29
positions, forces
C 4.261 3.520 2.350 -1.006 0.417 0.632
O 3.462 2.400 1.891 0.316 1.133 0.184
C 2.296 2.819 1.380 -1.341 -1.337 -1.223
O 1.927 3.961 1.270 0.379 0.185 0.381
C 1.499 1.630 0.863 2.959 0.755 1.530
C 0.334 1.782 0.308 -1.500 -0.240 -0.794
C -0.478 0.704 -0.198 -0.892 0.095 -0.206
C -1.706 0.902 -0.726 0.920 -1.661 0.278
C -2.624 -0.197 -1.230 1.700 0.550 -1.935
C -2.051 -1.592 -1.133 -0.367 1.727 -0.714
C -2.306 -2.300 0.005 0.599 -2.487 1.539
C -1.770 -3.598 0.189 0.855 0.305 -1.893
C -0.957 -4.154 -0.856 -1.789 0.626 2.195
C -0.763 -3.389 -1.964 2.268 -0.665 -3.604
C -1.256 -2.104 -2.157 -0.622 -0.897 1.579
H 3.709 4.060 3.153 0.373 -0.369 -0.646
H 4.478 4.226 1.548 -0.088 -0.224 -0.033
H 5.150 3.105 2.760 0.626 -0.367 0.144
H 2.017 0.703 0.972 -0.024 -0.626 0.023
H -0.025 2.774 0.233 -0.522 0.895 -0.108
H -0.109 -0.300 -0.084 0.193 -0.262 -0.074
H -2.085 1.879 -0.772 -0.474 1.263 -0.144
H -2.834 0.032 -2.314 0.060 -0.182 0.913
H -3.531 -0.093 -0.720 -1.484 -0.104 0.764
H -2.885 -1.934 0.838 -0.216 0.481 -0.192
H -1.947 -4.186 1.065 -0.209 -0.020 0.399
H -0.611 -5.166 -0.770 0.287 -0.137 -0.067
H -0.123 -3.836 -2.833 -1.202 0.794 1.660
H -1.090 -1.557 -3.050 0.204 0.353 -0.587

CSC/C(CC(=O)O)=N\O

Energy above the relaxed shape: 1.011 eV

19
positions, forces
C -2.713 -0.723 0.410 -0.004 0.000 -0.001
S -1.938 0.865 0.758 -0.007 0.003 -0.001
C -0.270 0.299 1.186 0.011 0.073 -0.010
C 0.396 -0.330 0.004 0.126 -0.205 -0.267
C 0.854 0.537 -1.127 1.029 -2.074 -2.849
C 2.017 1.416 -0.747 0.097 -0.182 -0.325
O 2.506 1.512 0.347 -0.048 -0.027 0.040
O 2.458 2.118 -1.808 0.031 0.049 0.022
N 0.570 -1.585 -0.170 -0.018 -0.073 0.047
O 0.092 -2.342 0.912 -0.005 0.014 0.019
H -2.726 -1.347 1.300 -0.001 -0.002 0.011
H -3.732 -0.510 0.099 -0.001 0.002 0.001
H -2.193 -1.243 -0.392 0.001 0.003 -0.013
H -0.312 -0.387 2.026 0.010 -0.008 -0.029
H 0.280 1.191 1.480 -0.011 -0.009 0.007
H 1.233 -0.263 -2.231 -1.218 2.584 3.586
H 0.041 1.188 -1.454 0.038 -0.139 -0.236
H 3.194 2.657 -1.492 -0.034 -0.003 0.001
H 0.327 -3.234 0.647 0.003 -0.004 -0.003

C#C/C=C/C(=O)OCC(C)C

Energy above the relaxed shape: 2.262 eV

23
positions, forces
C 2.001 -1.823 5.320 3.570 0.549 7.570
C 1.556 -1.943 4.276 -4.122 -0.317 -8.816
C 0.822 -1.974 2.987 2.262 0.979 2.974
C 0.733 -0.969 2.153 -1.469 2.846 -1.798
C -0.210 -1.118 0.867 3.938 -3.039 0.616
O -0.554 -2.229 0.444 -0.647 1.957 1.309
O -0.060 -0.067 0.101 -1.818 0.585 0.111
C -0.914 -0.176 -1.123 1.329 3.802 1.631
C -0.739 1.264 -1.713 -3.598 -0.240 -0.645
C -1.635 1.258 -3.016 5.605 1.635 -0.082
C 0.667 1.675 -2.067 -0.862 0.215 0.491
H 2.485 -1.784 6.272 -0.218 0.053 -0.268
H 0.343 -2.846 2.789 -1.419 -2.432 -0.705
H 1.200 0.061 2.335 -0.737 -1.749 -0.360
H -0.292 -0.824 -1.696 -0.962 -1.306 -0.892
H -1.974 -0.284 -0.750 1.299 -0.821 -1.083
H -1.314 2.008 -0.999 1.649 -1.285 -1.079
H -1.557 2.242 -3.464 -0.105 0.340 -0.047
H -1.162 0.613 -3.743 -0.278 -0.549 -0.165
H -2.584 1.076 -2.841 -4.556 -1.278 0.783
H 1.227 0.982 -2.682 -0.250 0.006 -0.425
H 0.656 2.697 -2.410 0.040 0.128 -0.826
H 1.167 1.758 -1.161 1.350 -0.079 1.705

CS(=O)(=O)CCCP(=O)(O)O

Energy above the relaxed shape: 0.949 eV

22
positions, forces
C -0.155 2.374 2.041 -6.007 3.560 -2.307
S -0.655 0.857 1.449 0.668 -1.350 0.144
O -1.965 0.485 1.890 0.103 0.304 -0.026
O 0.470 0.041 1.859 0.074 -0.874 -0.207
C -0.657 0.971 -0.323 -0.045 0.234 0.047
C -1.171 -0.314 -0.973 0.007 -0.039 0.037
C -0.338 -1.575 -0.725 0.000 -0.002 -0.008
P 1.362 -1.430 -1.295 0.021 0.014 0.075
O 1.502 -0.887 -2.644 -0.003 0.019 -0.039
O 1.930 -2.910 -1.147 -0.003 -0.004 0.018
O 2.126 -0.603 -0.195 -0.001 -0.015 -0.066
H 0.626 2.830 1.555 2.235 0.429 -0.762
H -0.248 2.453 3.065 0.422 -0.289 2.137
H -1.139 3.149 1.683 2.577 -1.999 0.921
H 0.358 1.219 -0.635 0.007 -0.007 0.013
H -1.320 1.801 -0.564 -0.010 0.010 -0.041
H -2.190 -0.488 -0.633 -0.014 0.000 -0.005
H -1.203 -0.125 -2.046 0.006 0.017 0.023
H -0.349 -1.872 0.324 0.003 0.003 0.010
H -0.773 -2.396 -1.295 -0.004 0.003 -0.002
H 2.295 -3.210 -1.984 0.007 -0.010 -0.022
H 1.654 -0.500 0.652 -0.043 -0.004 0.056